Computed enthalpies of homolysis (gas phase, 298.15 K, some bonds left out, machine-learned potential, ±0.5 kcal/mol)

COC(=O)CSCS:

bond	radicals formed	enthalpy of homolysis (kcal/mol)
C-O	[CH3] + [O]C(=O)CSCS	86.4
C-O	C[O] + O=[C]CSCS	100.5
C-C	CO[C]=O + [CH2]SCS	86.5
C-S	[CH2]C(=O)OC + [S]CS	70.1
C-S	COC(=O)C[S] + [CH2]S	69.6
C-S	[CH2]SCC(=O)OC + [SH]	68.5
C-H	[CH2]OC(=O)CSCS + [H]	99.6
C-H	COC(=O)[CH]SCS + [H]	86.6
C-H	COC(=O)CS[CH]S + [H]	90.5
S-H	COC(=O)CSC[S] + [H]	87.5

C=CC=C(C(=O)CC=C)C1CO1:

bond	radicals formed	enthalpy of homolysis (kcal/mol)
C-C	[CH]=C + [CH]=C(C(=O)CC=C)C1CO1	115.4
C-C	C=CC=[C]C1CO1 + C=CC[C]=O	94.1
C-C	C=CC=C([C]=O)C1CO1 + [CH2]C=C	67.2
C-C	[CH2]C(=O)C(=CC=C)C1CO1 + [CH]=C	94.6
C-C	C=CC=[C]C(=O)CC=C + [CH]1CO1	106.2
C-H	[CH]=CC=C(C(=O)CC=C)C1CO1 + [H]	112.6
C-H	C=[C]C=C(C(=O)CC=C)C1CO1 + [H]	97.2
C-H	C=C[C]=C(C(=O)CC=C)C1CO1 + [H]	107.1
C-H	C=C[CH]C(=O)C(=CC=C)C1CO1 + [H]	80.9
C-H	C=[C]CC(=O)C(=CC=C)C1CO1 + [H]	109.6
C-H	[CH]=CCC(=O)C(=CC=C)C1CO1 + [H]	111.1
C-H	C=CC=C([C]1CO1)C(=O)CC=C + [H]	87.4
C-H	C=CC=C(C(=O)CC=C)C1[CH]O1 + [H]	104.8

CC(=O)C(N)(O)Cc1ccncc1:

bond	radicals formed	enthalpy of homolysis (kcal/mol)
C-C	[CH3] + NC(O)([C]=O)Cc1ccncc1	88.0
C-C	C[C]=O + N[C](O)Cc1ccncc1	80.0
C-N	CC(=O)[C](O)Cc1ccncc1 + [NH2]	73.3
C-O	CC(=O)[C](N)Cc1ccncc1 + [OH]	80.1
C-C	CC(=O)[C](N)O + [CH2]c1ccncc1	56.1
C-C	[CH2]C(N)(O)C(C)=O + [c]1ccncc1	103.4
C-H	[CH2]C(=O)C(N)(O)Cc1ccncc1 + [H]	95.4
N-H	CC(=O)C([NH])(O)Cc1ccncc1 + [H]	102.0
C-H	CC(=O)C(N)(O)[CH]c1ccncc1 + [H]	90.8
C-H	CC(=O)C(N)(O)Cc1[c]cncc1 + [H]	112.5
C-H	CC(=O)C(N)(O)Cc1c[c]ncc1 + [H]	107.2

O=NCCCCl:

bond	radicals formed	enthalpy of homolysis (kcal/mol)
C-N	[N]=O + [CH2]CCCl	39.9
C-C	[CH2]N=O + [CH2]CCl	59.5
C-C	[CH2]CN=O + [CH2]Cl	87.1
C-Cl	[CH2]CCN=O + [Cl]	84.7
C-H	O=N[CH]CCCl + [H]	69.5
C-H	O=NC[CH]CCl + [H]	98.0
C-H	O=NCC[CH]Cl + [H]	97.5

CC(C)COc1csc(CN)c1C(N)=O:

bond	radicals formed	enthalpy of homolysis (kcal/mol)
C-C	[CH3] + C[CH]COc1csc(CN)c1C(N)=O	89.7
C-C	C[CH]C + [CH2]Oc1csc(CN)c1C(N)=O	88.7
C-O	[CH2]C(C)C + NCc1scc([O])c1C(N)=O	61.5
C-O	CC(C)C[O] + NCc1sc[c]c1C(N)=O	104.0
C-C	CC(C)COc1cs[c]c1C(N)=O + [CH2]N	104.4
C-N	[CH2]c1scc(OCC(C)C)c1C(N)=O + [NH2]	72.4
C-C	CC(C)COc1[c]c(CN)sc1 + N[C]=O	108.8
C-N	CC(C)COc1csc(CN)c1[C]=O + [NH2]	101.5
C-H	[CH2]C(C)COc1csc(CN)c1C(N)=O + [H]	102.1
C-H	C[C](C)COc1csc(CN)c1C(N)=O + [H]	97.7
C-H	CC(C)[CH]Oc1csc(CN)c1C(N)=O + [H]	97.9
C-H	CC(C)COc1[c]sc(CN)c1C(N)=O + [H]	118.1
C-H	CC(C)COc1csc([CH]N)c1C(N)=O + [H]	76.4
N-H	CC(C)COc1csc(C[NH])c1C(N)=O + [H]	100.2
N-H	CC(C)COc1csc(CN)c1C([NH])=O + [H]	114.8

O=[N+]([O-])c1ccc(C=CCS)cc1:

bond	radicals formed	enthalpy of homolysis (kcal/mol)
C-C	O=[N+]([O-])c1cc[c]cc1 + [CH]=CCS	117.8
C-C	[CH]=Cc1ccc([N+](=O)[O-])cc1 + [CH2]S	95.4
C-S	[CH2]C=Cc1ccc([N+](=O)[O-])cc1 + [SH]	55.5
C-H	O=[N+]([O-])c1[c]cc(C=CCS)cc1 + [H]	115.5
C-H	O=[N+]([O-])c1c[c]c(C=CCS)cc1 + [H]	112.8
C-H	O=[N+]([O-])c1ccc([C]=CCS)cc1 + [H]	103.3
C-H	O=[N+]([O-])c1ccc(C=[C]CS)cc1 + [H]	109.6
C-H	O=[N+]([O-])c1ccc(C=C[CH]S)cc1 + [H]	77.9
S-H	O=[N+]([O-])c1ccc(C=CC[S])cc1 + [H]	87.8
C-N	O=[N+][O-] + SCC=Cc1cc[c]cc1	74.1

O=C(Cl)C1CC1:

bond	radicals formed	enthalpy of homolysis (kcal/mol)
C-Cl	O=[C]C1CC1 + [Cl]	84.5
C-C	O=[C]Cl + [CH]1CC1	98.2
C-H	O=C(Cl)[C]1CC1 + [H]	107.0
C-H	O=C(Cl)C1[CH]C1 + [H]	109.8

CN=C(C)C#N:

bond	radicals formed	enthalpy of homolysis (kcal/mol)
C-N	[CH3] + CC(=[N])C#N	79.1
C-C	CN=[C]C#N + [CH3]	90.6
C-C	C[C]=NC + [C]#N	115.9
C-H	[CH2]N=C(C)C#N + [H]	87.4
C-H	[CH2]C(C#N)=NC + [H]	92.0